Computed bond lengths and angles (isolated molecules, atoms numbered as in the SMILES, hydrogens last):

O=C[C@@H]1[C@@H](C(F)F)[C@H](Br)OC[C@@H]1C(F)F

{"bond": "O1=C2", "length_angstrom": 1.204}
{"bond": "C2-C3", "length_angstrom": 1.517}
{"bond": "C3-C4", "length_angstrom": 1.538}
{"bond": "C4-C5", "length_angstrom": 1.519}
{"bond": "C5-F6", "length_angstrom": 1.358}
{"bond": "C5-F7", "length_angstrom": 1.355}
{"bond": "C4-C8", "length_angstrom": 1.530}
{"bond": "C8-Br9", "length_angstrom": 2.000}
{"bond": "C8-O10", "length_angstrom": 1.366}
{"bond": "O10-C11", "length_angstrom": 1.430}
{"bond": "C11-C12", "length_angstrom": 1.519}
{"bond": "C12-C13", "length_angstrom": 1.513}
{"bond": "C13-F14", "length_angstrom": 1.361}
{"bond": "C13-F15", "length_angstrom": 1.363}
{"bond": "C12-C3", "length_angstrom": 1.531}

{"angle": "O1-C2-C3", "value_degrees": 125.1}
{"angle": "C2-C3-C4", "value_degrees": 109.5}
{"angle": "C2-C3-C12", "value_degrees": 115.0}
{"angle": "C4-C3-C12", "value_degrees": 110.9}
{"angle": "C3-C4-C5", "value_degrees": 113.0}
{"angle": "C3-C4-C8", "value_degrees": 112.4}
{"angle": "C5-C4-C8", "value_degrees": 110.2}
{"angle": "C4-C5-F6", "value_degrees": 109.1}
{"angle": "C4-C5-F7", "value_degrees": 112.4}
{"angle": "F6-C5-F7", "value_degrees": 107.0}
{"angle": "C4-C8-Br9", "value_degrees": 108.0}
{"angle": "C4-C8-O10", "value_degrees": 115.3}
{"angle": "Br9-C8-O10", "value_degrees": 111.3}
{"angle": "C8-O10-C11", "value_degrees": 115.0}

C=C[C@@H](O)N/C=C/c1ccc(OC)cc1

{"bond": "C1=C2", "length_angstrom": 1.330}
{"bond": "C2-C3", "length_angstrom": 1.497}
{"bond": "C3-O4", "length_angstrom": 1.416}
{"bond": "C3-N5", "length_angstrom": 1.440}
{"bond": "N5-C6", "length_angstrom": 1.389}
{"bond": "C6=C7", "length_angstrom": 1.345}
{"bond": "C7-C8", "length_angstrom": 1.466}
{"bond": "C8:C9", "length_angstrom": 1.393}
{"bond": "C9:C10", "length_angstrom": 1.394}
{"bond": "C10:C11", "length_angstrom": 1.390}
{"bond": "C11-O12", "length_angstrom": 1.361}
{"bond": "O12-C13", "length_angstrom": 1.413}
{"bond": "C11:C14", "length_angstrom": 1.397}
{"bond": "C14:C15", "length_angstrom": 1.381}
{"bond": "C15:C8", "length_angstrom": 1.404}

{"angle": "C1-C2-C3", "value_degrees": 124.2}
{"angle": "C2-C3-O4", "value_degrees": 109.0}
{"angle": "C2-C3-N5", "value_degrees": 109.2}
{"angle": "O4-C3-N5", "value_degrees": 113.3}
{"angle": "C3-N5-C6", "value_degrees": 119.2}
{"angle": "N5-C6-C7", "value_degrees": 126.7}
{"angle": "C6-C7-C8", "value_degrees": 124.4}
{"angle": "C7-C8-C9", "value_degrees": 119.4}
{"angle": "C7-C8-C15", "value_degrees": 123.2}
{"angle": "C9-C8-C15", "value_degrees": 117.3}
{"angle": "C8-C9-C10", "value_degrees": 122.1}
{"angle": "C9-C10-C11", "value_degrees": 119.4}
{"angle": "C10-C11-O12", "value_degrees": 124.7}
{"angle": "C10-C11-C14", "value_degrees": 119.5}

C#C/C=C\C(=C)N

{"bond": "C1#C2", "length_angstrom": 1.209}
{"bond": "C2-C3", "length_angstrom": 1.424}
{"bond": "C3=C4", "length_angstrom": 1.348}
{"bond": "C4-C5", "length_angstrom": 1.459}
{"bond": "C5=C6", "length_angstrom": 1.349}
{"bond": "C5-N7", "length_angstrom": 1.388}

{"angle": "C1-C2-C3", "value_degrees": 176.3}
{"angle": "C2-C3-C4", "value_degrees": 127.7}
{"angle": "C3-C4-C5", "value_degrees": 129.8}
{"angle": "C4-C5-C6", "value_degrees": 118.2}
{"angle": "C4-C5-N7", "value_degrees": 119.0}
{"angle": "C6-C5-N7", "value_degrees": 122.8}

C1CNCS[C@@H]2COCNCC[C@@H]2C1

{"bond": "C1-C2", "length_angstrom": 1.538}
{"bond": "C2-N3", "length_angstrom": 1.453}
{"bond": "N3-C4", "length_angstrom": 1.427}
{"bond": "C4-S5", "length_angstrom": 1.845}
{"bond": "S5-C6", "length_angstrom": 1.820}
{"bond": "C6-C7", "length_angstrom": 1.533}
{"bond": "C7-O8", "length_angstrom": 1.419}
{"bond": "O8-C9", "length_angstrom": 1.411}
{"bond": "C9-N10", "length_angstrom": 1.437}
{"bond": "N10-C11", "length_angstrom": 1.458}
{"bond": "C11-C12", "length_angstrom": 1.530}
{"bond": "C12-C13", "length_angstrom": 1.537}
{"bond": "C13-C14", "length_angstrom": 1.536}
{"bond": "C14-C1", "length_angstrom": 1.537}
{"bond": "C13-C6", "length_angstrom": 1.538}

{"angle": "C2-C1-C14", "value_degrees": 113.7}
{"angle": "C1-C2-N3", "value_degrees": 117.9}
{"angle": "C2-N3-C4", "value_degrees": 118.6}
{"angle": "N3-C4-S5", "value_degrees": 119.2}
{"angle": "C4-S5-C6", "value_degrees": 101.5}
{"angle": "S5-C6-C7", "value_degrees": 105.2}
{"angle": "S5-C6-C13", "value_degrees": 115.5}
{"angle": "C7-C6-C13", "value_degrees": 112.9}
{"angle": "C6-C7-O8", "value_degrees": 110.2}
{"angle": "C7-O8-C9", "value_degrees": 114.8}
{"angle": "O8-C9-N10", "value_degrees": 112.0}
{"angle": "C9-N10-C11", "value_degrees": 116.4}
{"angle": "N10-C11-C12", "value_degrees": 114.0}
{"angle": "C11-C12-C13", "value_degrees": 115.8}

C1CNCS[C@@H]2COCNCC[C@H]2C1

{"bond": "C1-C2", "length_angstrom": 1.532}
{"bond": "C2-N3", "length_angstrom": 1.457}
{"bond": "N3-C4", "length_angstrom": 1.440}
{"bond": "C4-S5", "length_angstrom": 1.812}
{"bond": "S5-C6", "length_angstrom": 1.829}
{"bond": "C6-C7", "length_angstrom": 1.535}
{"bond": "C7-O8", "length_angstrom": 1.418}
{"bond": "O8-C9", "length_angstrom": 1.408}
{"bond": "C9-N10", "length_angstrom": 1.437}
{"bond": "N10-C11", "length_angstrom": 1.454}
{"bond": "C11-C12", "length_angstrom": 1.525}
{"bond": "C12-C13", "length_angstrom": 1.546}
{"bond": "C13-C14", "length_angstrom": 1.544}
{"bond": "C14-C1", "length_angstrom": 1.534}
{"bond": "C13-C6", "length_angstrom": 1.543}

{"angle": "C2-C1-C14", "value_degrees": 114.1}
{"angle": "C1-C2-N3", "value_degrees": 113.9}
{"angle": "C2-N3-C4", "value_degrees": 116.1}
{"angle": "N3-C4-S5", "value_degrees": 112.7}
{"angle": "C4-S5-C6", "value_degrees": 100.9}
{"angle": "S5-C6-C7", "value_degrees": 102.9}
{"angle": "S5-C6-C13", "value_degrees": 112.5}
{"angle": "C7-C6-C13", "value_degrees": 117.4}
{"angle": "C6-C7-O8", "value_degrees": 113.6}
{"angle": "C7-O8-C9", "value_degrees": 114.3}
{"angle": "O8-C9-N10", "value_degrees": 111.3}
{"angle": "C9-N10-C11", "value_degrees": 114.6}
{"angle": "N10-C11-C12", "value_degrees": 112.5}
{"angle": "C11-C12-C13", "value_degrees": 114.6}